Calculated bond strengths (gas phase, 298.15 K, machine-learned potential, ±0.02 eV)

FC(F)(F)C1CCO1

bond	radicals formed	bond dissociation enthalpy (eV)
C-F	fluorine atom ([F]) + F[C](F)C1CCO1	5.502
C-H	FC(F)(F)C1[CH]CO1 + hydrogen atom ([H])	4.465
C-H	FC(F)(F)C1C[CH]O1 + hydrogen atom ([H])	4.210
C-H	FC(F)(F)[C]1CCO1 + hydrogen atom ([H])	4.193
C-C	F[C](F)F + [CH]1CCO1	4.175

FC(F)(F)c1ccc(C2CCO2)cc1

bond	radicals formed	bond dissociation enthalpy (eV)
C-F	fluorine atom ([F]) + F[C](F)c1ccc(C2CCO2)cc1	5.169
C-H	FC(F)(F)c1c[c]c(C2CCO2)cc1 + hydrogen atom ([H])	4.958
C-H	FC(F)(F)c1[c]cc(C2CCO2)cc1 + hydrogen atom ([H])	4.943
C-C	F[C](F)F + [c]1ccc(C2CCO2)cc1	4.808
C-H	FC(F)(F)c1ccc(C2[CH]CO2)cc1 + hydrogen atom ([H])	4.437
C-C	FC(F)(F)c1cc[c]cc1 + [CH]1CCO1	4.396
C-H	FC(F)(F)c1ccc(C2C[CH]O2)cc1 + hydrogen atom ([H])	4.155
C-H	FC(F)(F)c1ccc([C]2CCO2)cc1 + hydrogen atom ([H])	3.532

FC(F)C1CCO1

bond	radicals formed	bond dissociation enthalpy (eV)
C-F	fluorine atom ([F]) + F[CH]C1CCO1	5.193
C-H	FC(F)C1[CH]CO1 + hydrogen atom ([H])	4.462
C-H	F[C](F)C1CCO1 + hydrogen atom ([H])	4.418
C-H	FC(F)C1C[CH]O1 + hydrogen atom ([H])	4.196
C-H	FC(F)[C]1CCO1 + hydrogen atom ([H])	4.151
C-C	F[CH]F + [CH]1CCO1	3.997

N#CC1CCO1

bond	radicals formed	bond dissociation enthalpy (eV)
C-C	[C]#N + [CH]1CCO1	4.928
C-H	N#CC1[CH]CO1 + hydrogen atom ([H])	4.468
C-H	N#CC1C[CH]O1 + hydrogen atom ([H])	4.195
C-H	N#C[C]1CCO1 + hydrogen atom ([H])	3.745

Nc1ccc(C2CCO2)cc1

bond	radicals formed	bond dissociation enthalpy (eV)
C-H	Nc1[c]cc(C2CCO2)cc1 + hydrogen atom ([H])	4.900
C-H	Nc1c[c]c(C2CCO2)cc1 + hydrogen atom ([H])	4.880
C-N	amino radical ([NH2]) + [c]1ccc(C2CCO2)cc1	4.520
C-H	Nc1ccc(C2[CH]CO2)cc1 + hydrogen atom ([H])	4.433
C-C	Nc1cc[c]cc1 + [CH]1CCO1	4.415
C-H	Nc1ccc(C2C[CH]O2)cc1 + hydrogen atom ([H])	4.134
N-H	[NH]c1ccc(C2CCO2)cc1 + hydrogen atom ([H])	3.918
C-H	Nc1ccc([C]2CCO2)cc1 + hydrogen atom ([H])	3.609

O=C(O)CC1CCO1

bond	radicals formed	bond dissociation enthalpy (eV)
O-H	[O]C(=O)CC1CCO1 + hydrogen atom ([H])	4.773
C-O	O=[C]CC1CCO1 + hydroxyl radical ([OH])	4.744
C-H	O=C(O)CC1[CH]CO1 + hydrogen atom ([H])	4.418
C-H	O=C(O)CC1C[CH]O1 + hydrogen atom ([H])	4.131
C-H	O=C(O)[CH]C1CCO1 + hydrogen atom ([H])	4.120
C-H	O=C(O)C[C]1CCO1 + hydrogen atom ([H])	4.082
C-C	O=[C]O + [CH2]C1CCO1	4.016
C-C	[CH2]C(=O)O + [CH]1CCO1	3.655

O=CC1CCO1

bond	radicals formed	bond dissociation enthalpy (eV)
C-H	O=CC1[CH]CO1 + hydrogen atom ([H])	4.401
C-H	O=CC1C[CH]O1 + hydrogen atom ([H])	4.173
C-H	O=[C]C1CCO1 + hydrogen atom ([H])	3.884
C-H	O=C[C]1CCO1 + hydrogen atom ([H])	3.484
C-C	formyl radical ([CH]=O) + [CH]1CCO1	3.425

OB(O)C1CCO1

bond	radicals formed	bond dissociation enthalpy (eV)
B-O	hydroxyl radical ([OH]) + O[B]C1CCO1	6.513
O-H	[O]B(O)C1CCO1 + hydrogen atom ([H])	4.933
C-H	OB(O)C1[CH]CO1 + hydrogen atom ([H])	4.356
C-B	O[B]O + [CH]1CCO1	4.304
C-H	OB(O)C1C[CH]O1 + hydrogen atom ([H])	4.128
C-H	OB(O)[C]1CCO1 + hydrogen atom ([H])	3.668